Distorted molecules, calculated positions (Å), displacements from the relaxed shape (Å), forces (eV/Å, ±0.009) and work on the way back, half of force times distance (eV). Atoms in the order of the SMILES, hydrogens last

## N#CC/C=C/[C@H]1C[C@H]1c1ccncc1

{"atoms": ["N", "C", "C", "C", "C", "C", "C", "C", "C", "C", "C", "N", "C", "C", "H", "H", "H", "H", "H", "H", "H", "H", "H", "H", "H", "H"],
 "positions": [[-0.517, 1.629, -3.412], [0.017, 0.628, -3.32], [0.632, -0.631, -3.335], [1.133, -1.03, -1.97], [1.049, -0.386, -0.938], [1.669, -0.863, 0.4], [2.098, 0.25, 1.307], [0.847, -0.465, 1.621], [-0.531, 0.099, 1.548], [-1.605, -0.784, 1.667], [-2.858, -0.221, 1.682], [-3.166, 1.065, 1.424], [-2.115, 1.96, 1.26], [-0.789, 1.421, 1.368], [-0.016, -1.423, -3.829], [1.536, -0.703, -4.124], [1.661, -1.975, -1.977], [0.567, 0.562, -0.915], [2.198, -1.665, 0.331], [1.913, 1.273, 0.995], [3.004, 0.104, 1.96], [0.878, -1.315, 2.446], [-1.456, -1.832, 1.853], [-3.706, -0.869, 1.701], [-2.29, 2.931, 1.135], [0.025, 2.203, 1.266]],
 "displacements": [[0.003, -0.015, -0.053], [0.016, 0.015, 0.068], [-0.039, 0.055, 0.062], [-0.083, 0.048, 0.079], [-0.034, -0.024, -0.005], [0.043, -0.088, 0.032], [0.024, -0.027, -0.042], [0.018, 0.034, -0.022], [0.001, 0.011, -0.021], [0.038, -0.039, -0.034], [0.059, -0.017, 0.066], [-0.002, -0.029, 0.015], [-0.016, 0.074, -0.027], [-0.006, -0.02, 0.006], [0.025, 0.011, -0.08], [0.063, -0.054, 0.011], [-0.086, 0.047, 0.051], [0.025, -0.017, 0.052], [0.02, 0.04, -0.034], [-0.057, -0.031, -0.038], [0.056, 0.031, 0.012], [-0.047, -0.036, 0.059], [0.059, -0.026, -0.013], [0.08, -0.026, -0.013], [0.015, -0.005, 0.011], [0.002, 0.048, 0.0]],
 "forces": [[-0.941, 1.964, 0.121], [-0.031, -0.192, -0.773], [2.297, -3.09, -2.029], [0.846, -5.05, -7.548], [0.619, 3.296, 8.378], [-4.471, 6.537, -1.814], [1.184, 0.447, 1.186], [-0.078, -3.189, 2.343], [0.843, -1.224, -0.156], [0.294, 0.869, 0.535], [-0.595, 0.442, -1.234], [1.3, 1.719, -0.011], [0.829, -7.585, 1.507], [-0.363, 3.825, -0.701], [0.234, 0.973, 1.014], [-1.678, 0.748, 1.8], [-0.013, -0.175, -0.033], [-0.404, 0.707, 0.155], [2.934, -4.972, 0.022], [0.443, -0.154, -0.238], [-1.215, 0.187, -0.792], [0.162, 1.969, -1.591], [0.011, -0.175, -0.085], [-0.535, -0.289, 0.388], [-0.904, 3.684, -0.623], [-0.767, -1.268, 0.179]],
 "work": [[0.019], [0.028], [0.193], [0.454], [0.071], [0.413], [0.017], [0.081], [0.005], [0.02], [0.062], [0.026], [0.308], [0.039], [0.032], [0.063], [0.004], [0.007], [0.07], [0.006], [0.036], [0.086], [-0.003], [0.02], [0.019], [0.031]]}

Sum of the work: 2.109 eV. Energy above the relaxed shape: 2.054 eV

## CC(=O)C[C@H]1C(=O)OC[C@@H]1C(C)C

{"atoms": ["C", "C", "O", "C", "C", "C", "O", "O", "C", "C", "C", "C", "C", "H", "H", "H", "H", "H", "H", "H", "H", "H", "H", "H", "H", "H", "H", "H", "H"],
 "positions": [[-0.401, -0.492, -3.8], [0.146, -0.331, -2.439], [1.095, 0.496, -2.243], [-0.378, -1.157, -1.29], [0.416, -1.056, 0.01], [1.878, -1.414, -0.253], [2.28, -2.254, -0.959], [2.696, -0.571, 0.476], [1.899, 0.343, 1.224], [0.482, 0.342, 0.691], [-0.555, 0.53, 1.84], [-1.983, 0.368, 1.279], [-0.352, 1.859, 2.468], [-1.488, -0.534, -3.74], [-0.124, 0.291, -4.459], [-0.063, -1.488, -4.197], [-0.334, -2.198, -1.709], [-1.385, -0.846, -1.181], [0.052, -1.798, 0.658], [2.386, 1.351, 1.131], [1.933, 0.063, 2.311], [0.304, 1.097, -0.009], [-0.395, -0.267, 2.559], [-2.674, 0.553, 2.149], [-2.193, 1.057, 0.475], [-2.19, -0.624, 0.921], [-0.558, 2.648, 1.742], [-1.049, 2.0, 3.297], [0.629, 1.993, 2.897]],
 "displacements": [[0.002, 0.019, -0.01], [-0.061, -0.031, -0.008], [-0.016, 0.01, 0.002], [-0.017, -0.013, 0.019], [0.002, -0.019, 0.017], [0.004, -0.027, -0.009], [-0.015, 0.004, -0.009], [0.024, 0.015, -0.01], [0.001, -0.015, -0.014], [0.025, 0.025, -0.013], [0.013, 0.021, 0.021], [0.016, 0.002, -0.034], [0.027, -0.011, -0.013], [0.0, 0.038, -0.011], [-0.02, 0.001, 0.0], [-0.021, -0.026, -0.011], [0.028, -0.015, -0.06], [0.023, 0.017, -0.008], [0.016, -0.001, -0.027], [0.015, 0.022, 0.007], [-0.006, 0.002, 0.023], [-0.028, -0.014, 0.024], [-0.006, 0.004, -0.009], [0.035, -0.01, 0.035], [0.001, -0.025, -0.037], [0.008, 0.011, -0.012], [-0.016, -0.02, -0.013], [0.039, -0.008, 0.001], [0.004, 0.004, 0.008]],
 "forces": [[-0.744, -1.832, -0.007], [3.771, 3.02, 1.165], [-2.602, -2.245, -0.487], [1.155, -0.865, -1.17], [0.633, 1.608, -1.381], [-0.583, 2.369, 1.623], [0.935, -1.669, -1.267], [-0.62, -0.78, -0.465], [1.067, 1.431, 0.875], [-0.767, -2.264, 1.613], [0.153, -1.037, -1.856], [-0.169, 0.428, 1.857], [-0.74, 0.837, 0.662], [-0.119, -0.119, -0.118], [0.48, 0.602, -0.381], [-0.282, 0.894, 0.25], [-0.337, 0.608, 0.69], [-1.162, -0.086, 0.322], [-0.609, -0.956, 1.183], [-0.421, -0.953, 0.091], [-0.053, 0.06, -0.905], [0.027, 1.147, -1.218], [0.094, -0.181, 0.268], [0.327, -0.05, -1.041], [-0.056, 0.389, -0.104], [0.066, -0.507, -0.092], [0.18, 0.073, 0.054], [-0.06, 0.042, -0.069], [0.436, 0.042, -0.092]],
 "work": [[0.018], [0.166], [-0.009], [0.015], [0.026], [0.04], [0.005], [0.011], [0.016], [0.048], [0.029], [0.032], [0.019], [0.002], [0.004], [0.01], [0.03], [0.015], [0.02], [0.013], [0.01], [0.023], [0.002], [0.012], [0.003], [0.002], [0.003], [0.001], [-0.001]]}

Sum of the work: 0.569 eV. Energy above the relaxed shape: 0.579 eV

## COc1ccc(-c2ccncc2)[nH]1

{"atoms": ["C", "O", "C", "C", "C", "C", "C", "C", "C", "N", "C", "C", "N", "H", "H", "H", "H", "H", "H", "H", "H", "H", "H"],
 "positions": [[-4.087, 0.487, 1.54], [-2.929, -0.288, 1.178], [-1.963, 0.276, 0.571], [-1.616, 1.579, 0.401], [-0.291, 1.596, -0.204], [0.191, 0.281, -0.065], [1.322, -0.319, -0.515], [1.634, -1.847, -0.67], [2.794, -2.157, -0.954], [4.041, -1.558, -1.06], [3.697, -0.263, -1.003], [2.498, 0.263, -0.75], [-0.857, -0.554, 0.434], [-4.849, 0.149, 1.929], [-4.481, 1.136, 0.403], [-3.797, 1.385, 2.209], [-2.306, 2.518, 0.381], [0.306, 2.354, -0.681], [0.865, -2.427, -0.32], [2.999, -3.39, -0.876], [4.614, 0.584, -1.301], [2.538, 1.481, -0.718], [-0.83, -1.618, 0.783]],
 "displacements": [[-0.021, -0.163, 0.115], [0.074, -0.02, -0.036], [-0.052, -0.015, -0.097], [-0.018, 0.004, 0.115], [-0.028, 0.072, -0.001], [0.002, 0.053, 0.043], [-0.136, 0.047, -0.033], [-0.007, -0.1, -0.086], [-0.091, 0.091, -0.01], [0.092, -0.067, 0.153], [-0.071, -0.096, 0.118], [-0.074, -0.169, 0.014], [-0.007, -0.035, 0.012], [0.026, 0.066, 0.058], [-0.091, 0.055, -0.074], [-0.044, -0.062, 0.109], [-0.068, 0.081, 0.039], [0.011, 0.001, -0.075], [0.037, 0.013, 0.089], [-0.032, -0.072, 0.151], [-0.019, 0.139, 0.037], [0.027, -0.028, -0.026], [-0.016, -0.132, 0.097]],
 "forces": [[7.899, 8.742, -6.994], [-5.046, -1.888, 2.391], [3.072, -0.129, 0.923], [-0.439, 3.566, -2.334], [-0.308, -2.176, 1.432], [-3.471, 0.259, 0.495], [3.343, -5.694, -0.848], [-7.997, 7.862, 2.212], [9.751, -9.418, -0.518], [-2.984, 2.027, -0.417], [6.796, 1.249, -2.072], [-0.841, 7.66, 0.08], [0.07, -0.807, -0.141], [-6.926, -5.147, 3.507], [0.998, -2.007, 3.357], [0.038, -1.397, -1.038], [1.259, -2.198, 0.237], [-0.342, 0.299, 0.199], [-1.355, -2.047, 0.046], [-0.719, 3.02, -0.496], [-2.559, -2.618, 1.198], [-0.203, -2.9, 0.014], [-0.037, 3.741, -1.231]],
 "work": [[1.198], [0.211], [0.124], [0.123], [0.075], [-0.014], [0.347], [0.46], [0.87], [0.237], [0.423], [0.616], [-0.013], [0.158], [0.225], [0.014], [0.127], [0.009], [0.036], [0.135], [0.135], [-0.038], [0.306]]}

Sum of the work: 5.765 eV. Energy above the relaxed shape: 6.076 eV

## CP(C)CC[C@H]([SiH3])Cl

{"atoms": ["C", "P", "C", "C", "C", "C", "Si", "Cl", "H", "H", "H", "H", "H", "H", "H", "H", "H", "H", "H", "H", "H", "H"],
 "positions": [[-1.849, -0.825, -1.52], [-0.971, -1.287, 0.027], [-0.676, -3.063, -0.323], [0.71, -0.643, -0.383], [0.649, 0.795, -0.091], [0.731, 1.298, 1.284], [0.756, 3.164, 1.521], [2.114, 0.632, 2.237], [-1.975, 0.256, -1.569], [-1.309, -1.162, -2.407], [-2.843, -1.272, -1.519], [-0.039, -3.488, 0.452], [-1.625, -3.599, -0.31], [-0.199, -3.212, -1.295], [1.43, -1.16, 0.255], [0.95, -0.898, -1.419], [1.792, 1.215, -0.573], [0.054, 1.386, -0.729], [-0.16, 0.863, 1.738], [-0.413, 3.738, 0.821], [1.994, 3.701, 0.928], [0.69, 3.492, 2.955]],
 "displacements": [[0.0, 0.0, 0.0], [0.0, 0.0, 0.0], [0.0, 0.0, 0.0], [0.0, 0.0, 0.0], [-0.19, -0.07, 0.08], [0.0, 0.0, 0.0], [0.0, 0.0, 0.0], [0.0, 0.0, 0.0], [0.0, 0.0, 0.0], [0.0, 0.0, 0.0], [0.0, 0.0, 0.0], [0.0, 0.0, 0.0], [0.0, 0.0, 0.0], [0.0, 0.0, 0.0], [0.0, 0.0, 0.0], [0.0, 0.0, 0.0], [0.0, 0.0, 0.0], [0.0, 0.0, 0.0], [0.0, 0.0, 0.0], [0.0, 0.0, 0.0], [0.0, 0.0, 0.0], [0.0, 0.0, 0.0]],
 "forces": [[0.018, 0.016, 0.003], [-0.072, -0.582, -0.052], [-0.153, -0.096, 0.026], [-1.157, -1.531, 0.353], [6.86, 2.289, -2.746], [-1.228, -0.242, 1.371], [0.017, -0.031, -0.123], [-0.067, -0.008, -0.265], [-0.007, 0.005, -0.008], [0.001, -0.008, -0.008], [0.002, -0.002, 0.008], [-0.005, 0.014, -0.004], [0.024, -0.049, -0.011], [-0.011, 0.022, 0.011], [0.001, 0.162, 0.04], [-0.001, 0.311, 0.037], [-2.682, -0.877, 1.013], [-1.463, 0.442, -0.439], [-0.065, 0.219, 0.804], [0.001, -0.001, 0.002], [-0.005, -0.01, 0.009], [-0.006, -0.045, -0.02]],
 "work": [[0.0], [0.0], [0.0], [0.0], [0.842], [0.0], [0.0], [0.0], [0.0], [0.0], [0.0], [0.0], [0.0], [0.0], [0.0], [0.0], [0.0], [0.0], [0.0], [0.0], [0.0], [0.0]]}

Sum of the work: 0.842 eV. Energy above the relaxed shape: 0.986 eV